**Geometry (calculated, isolated molecules, Å, at the energy minimum)**

44
C15H23N3O3
H -1.80 -1.99 -1.72
C -2.19 0.16 4.05
H -2.59 0.52 1.97
H -0.34 -1.81 3.56
H -0.34 0.12 -5.39
H 3.46 -0.50 2.14
C 0.17 -1.44 2.67
N -0.28 0.43 -4.44
H 1.68 -0.64 3.98
H -3.24 0.14 4.35
C -0.69 -0.16 -2.05
N 1.06 3.58 -4.97
H 2.89 -0.59 -0.11
H -2.64 -0.52 -1.16
C 0.22 1.68 -4.25
C -1.66 -1.02 -1.24
C 0.87 0.01 -0.07
H 1.46 0.12 -2.15
C -2.03 -0.20 2.58
H -0.10 0.70 2.51
H -1.65 -0.52 4.69
O -1.21 -1.54 -3.96
H -1.82 1.17 4.24
H 0.10 -2.24 1.93
H -1.10 0.75 0.32
C 2.03 -0.77 0.54
H 0.93 -1.48 -1.63
H -2.48 -1.18 2.38
C -0.57 -0.21 2.12
H 2.19 0.70 2.10
C -0.51 -0.13 0.60
C 0.94 3.53 -3.68
H 1.82 -1.84 0.49
O -1.16 -1.28 0.06
H 1.13 1.08 -0.04
C 1.63 -1.17 3.03
H -0.91 0.90 -1.94
O 0.57 2.32 -5.38
C 0.73 -0.41 -1.54
N 0.42 2.37 -3.16
C 2.39 -0.37 1.97
H 2.13 -2.13 3.18
C -0.78 -0.50 -3.52
H 1.24 4.36 -3.07
SMILES: CC[C@H]1CCCC[C@H]2C[C@@H](C(=O)Nc3ncno3)CO[C@@H]12

34
C11H19F3O
H 2.86 -0.43 0.83
H 2.35 -1.34 -1.84
H 1.49 -2.36 0.15
H 2.22 0.12 -3.80
H -0.08 1.08 3.49
H 1.41 1.45 1.26
C -3.53 0.16 -0.69
F -3.01 -0.57 -1.69
C 1.73 -0.44 -1.77
H 0.11 -1.74 1.00
C 0.54 -0.75 -0.86
C -0.33 0.50 -0.68
H 2.20 -1.33 2.17
C 1.34 0.01 -3.17
F -4.04 -0.73 0.18
H -0.24 -0.52 2.84
F -4.54 0.87 -1.18
H 0.83 0.97 -3.16
C 0.99 -1.43 0.43
H -0.81 0.72 -1.63
C -1.18 1.05 1.69
H 2.06 0.92 2.78
H 2.35 0.32 -1.30
H -0.09 -1.48 -1.39
H -1.00 2.11 1.48
C 1.38 0.63 1.98
H -2.10 1.00 2.27
C 1.93 -0.65 1.35
C -1.44 0.36 0.37
H -1.67 -0.70 0.54
O -2.65 0.99 -0.14
H 0.68 -0.71 -3.64
C -0.04 0.52 2.56
H 0.28 1.37 -0.44
SMILES: CC[C@H]1CCCCC[C@@H](OC(F)(F)F)C1

54
C18H30N2O2S2
H -4.67 3.21 -1.21
O 0.83 -2.49 -0.45
C 2.77 -0.96 0.35
C -0.07 -0.98 2.25
H 0.30 -1.87 1.74
H -4.58 2.59 1.24
O 1.74 -0.85 -2.04
C -1.37 -0.82 -2.16
H -2.35 3.45 -2.22
H 5.30 -0.23 1.28
H 3.99 -2.67 0.91
H -0.62 -0.24 -2.70
H 0.55 -0.86 3.14
H -0.66 0.98 1.60
C 0.05 0.03 -0.16
H -1.09 -1.87 -2.26
H 5.93 -1.98 -0.35
C -2.73 -0.56 -2.79
C -2.05 -1.51 0.17
H 3.34 0.74 -0.84
H -2.92 -1.82 -0.41
C -1.72 2.94 -0.13
C 5.02 -0.07 0.24
H 1.07 0.74 1.58
N -2.46 2.66 0.99
H 0.11 2.90 0.94
H -1.77 -0.54 3.49
H -2.81 0.02 1.47
H -1.42 -2.40 0.26
C 3.55 0.35 0.15
C 0.12 0.25 1.36
H 4.93 -1.20 -1.58
C 3.77 -2.11 -0.00
H 0.19 3.79 -0.58
H 2.41 -1.08 1.37
H 5.69 0.68 -0.18
C -1.34 -0.43 -0.67
C -2.55 3.21 -1.19
H -2.97 0.50 -2.74
H 3.26 1.11 0.87
H -2.73 -0.86 -3.84
C -0.23 2.91 -0.10
C 5.03 -1.39 -0.51
H -1.95 0.47 -0.57
H -3.53 -1.11 -2.29
S 1.34 -1.17 -0.70
H 3.36 -2.81 -0.72
C -1.52 -1.22 2.68
S 0.56 1.57 -1.05
H -3.44 -1.57 1.82
C -3.72 2.75 0.61
N -3.82 3.08 -0.70
H -1.59 -2.23 3.08
C -2.53 -1.04 1.55
SMILES: CC[C@H]1CCCCC[C@@]1(SCc1c[nH]cn1)S(=O)(=O)C1CCCC1

34
C11H18N4O
H -0.14 -2.64 0.42
C -1.52 1.60 1.50
N -2.34 0.54 1.68
H 1.22 -1.28 -1.93
H 0.50 -3.59 -0.89
H 0.84 1.37 -1.76
C -0.14 0.89 -1.88
N -3.29 2.33 2.18
C 0.60 -2.63 -0.38
H 1.78 -1.55 2.08
C 0.34 0.13 0.55
H -1.36 -0.38 -0.65
H -1.11 2.62 -2.74
H -0.10 -0.57 1.27
C -0.29 -0.21 -0.82
H 2.30 0.18 -0.38
C 1.86 -0.01 0.60
H -1.24 2.57 -0.99
O 0.59 2.49 0.99
H 2.27 0.77 1.26
C -1.24 1.95 -1.89
H 3.36 -1.36 1.35
H -0.41 -1.88 -2.14
C 0.29 -1.52 -1.38
H 2.71 -2.50 -0.66
H -2.22 1.47 -1.97
H -0.12 0.41 -2.86
N -2.11 2.75 1.80
H -4.02 2.95 2.49
C -0.11 1.50 1.00
C 2.29 -1.38 1.12
N -3.47 1.02 2.12
C 2.02 -2.55 0.19
H 2.25 -3.48 0.72
SMILES: CC[C@H]1CCCCC[C@H]1C(=O)c1nn[nH]n1

34
C11H18N4O
H 0.01 -1.07 2.16
O 1.56 0.89 1.30
N 3.94 0.27 -0.07
H 0.60 3.11 -0.25
H -0.70 -2.11 -0.60
C -1.94 -1.88 1.68
C -0.98 0.79 -0.02
H 0.97 -2.14 -0.11
N 2.75 -0.60 -1.73
C 0.25 2.72 -1.21
C -1.05 1.93 -1.04
H -0.02 -2.79 1.87
H -2.33 -2.64 0.99
H 0.31 -0.18 -1.46
H -2.19 -2.22 2.69
H -1.35 1.52 -2.00
C 0.18 -0.16 -0.37
H -2.48 -0.62 -0.75
C 1.47 0.32 0.24
H -0.77 1.22 0.96
H 5.68 -0.13 -1.06
H 0.09 3.57 -1.88
H -2.38 0.15 2.21
C 2.72 -0.01 -0.52
N 4.68 -0.18 -1.06
N 4.00 -0.71 -2.07
C -2.65 -0.56 1.42
H -3.72 -0.72 1.50
H -1.84 2.62 -0.73
C 0.02 -1.63 0.07
C -2.35 0.10 0.07
H 1.04 2.11 -1.64
C -0.42 -1.84 1.52
H -3.11 0.87 -0.10
SMILES: CC[C@H]1CCCCC[C@@H]1C(=O)c1nn[nH]n1

22
C7H14S
C 0.59 -0.53 1.05
H -1.14 -2.89 -2.61
H -0.99 2.34 0.15
H 0.82 2.86 1.77
H 0.29 -1.39 1.65
C 0.91 1.99 1.12
H -2.20 -1.73 -1.80
H 0.38 3.11 -0.66
H -0.41 -2.62 -0.27
C 0.07 2.21 -0.12
S 0.20 0.86 -1.30
H 1.96 1.91 0.83
H 1.09 0.63 2.78
H -1.33 -0.33 0.09
H 0.82 -1.95 -1.32
H 1.63 -0.69 0.74
C -0.29 -0.50 -0.20
H -0.95 -1.16 -2.90
C 0.48 0.74 1.88
C -0.21 -1.82 -0.97
C -1.18 -1.90 -2.14
H -0.55 0.86 2.22
SMILES: CC[C@H]1CCCCS1